**Reaction thermochemistry (calculated, isolated molecules, 298.15 K, machine-learned potential, ±2 kJ/mol)**

| reaction | type | ΔH (kJ/mol) |
| --- | --- | --- |
| C=C(C)CC#N + [H][H] ⇌ CC(C)CC#N | hydrogenation of the C=C bond | -124.0 |
| C=C(C)CC#N + O ⇌ CC(CO)CC#N | addition of water to the C=C bond | -35.5 |
| C=C(C)CC#N + Cl ⇌ CC(C)(Cl)CC#N | addition of hydrogen chloride to the C=C bond | -72.7 |
| C=C(C)CC#N + Br ⇌ CC(CBr)CC#N | addition of hydrogen bromide to the C=C bond | -67.3 |
| C=C(C)CC(C)=O + O ⇌ CC(=O)CC(C)(C)O | addition of water to the C=C bond | -64.3 |
| C=C(C)CC(C)=O + BrBr ⇌ CC(=O)CC(C)(Br)CBr | addition of bromine to the C=C bond | -120.1 |
| C=C(C)CC(C)=O + [H][H] ⇌ CC(=O)CC(C)C | hydrogenation of the C=C bond | -121.1 |
| C=C(C)CC(C)=O + CN ⇌ C=C(C)CC(C)=NC + O | imine formation with methylamine | -2.4 |
| C=C(C)CCl + C ⇌ C=C(C)C + CCl | exchange of groups with methane | 14.4 |
| C=C(C)CCl + ClCl ⇌ C=C(C)C(Cl)Cl + Cl | chlorination of a saturated carbon | -112.0 |
| C=C(C)CCl + O ⇌ CC(C)(O)CCl | addition of water to the C=C bond | -61.6 |
| C=C(C)CCl + ClCl ⇌ C=C(CCl)CCl + Cl | chlorination of a saturated carbon | -114.3 |